**Enthalpies of isomers (computed, gas phase, 298.15 K)**

**C8H13N2P (±0.5 kcal/mol)**

isomer: enthalpy above the lowest of these (kcal/mol)
- CNc1cncc(P(C)C)c1: 0.0
- CP(C)c1cc(C2CC2)n[nH]1: 20.6

**C9H10BrNO (±0.5 kcal/mol)**

- NC(=O)c1cccc(CCBr)c1: 0.0
- NC(=O)CCc1cccc(Br)c1: 1.4
- Cc1cccc(C(=O)NCBr)c1: 4.4
- Cc1cccc(NC(=O)CBr)c1: 4.7
- CCC(=O)Nc1cccc(Br)c1: 5.9
- CCNC(=O)c1cccc(Br)c1: 6.7
- NCCC(=O)c1cccc(Br)c1: 19.3
- CC(=O)CNc1cccc(Br)c1: 19.8

**C10H11BrF3N (±0.7 kcal/mol)**

- N[C@@H](Br)CCc1ccc(C(F)(F)F)cc1: 0.0
- NCC[C@@H](Br)c1ccc(C(F)(F)F)cc1: 6.5

**C7H13FN4 (±0.5 kcal/mol)**

- CC(C)(C)[C@@](N)(F)c1nnc[nH]1: 0.0
- CC(C)(C)NCn1cnnc1F: 21.9

**C4H6F3NO (±0.19 kcal/mol)**

- OC/N=C/CC(F)(F)F: 0.0
- OC/N=C\CC(F)(F)F: 3.5

**C10H13NO2 (±0.6 kcal/mol)**

- CC(=O)NCCOc1ccccc1: 0.0
- Cc1ccc([C@@](N)(O)CC=O)cc1: 2.3